**Computed electron affinities of radicals (gas phase, 298.15 K, ±0.02 eV)**

radical: anion | electron affinity (eV)
CO[C](O)C(C)=O: CO[C-](O)C(C)=O | 1.082
CO[C](O)C(=O)CO: CO[C-](O)C(=O)CO | 1.475
COC[C](O)C(=O)CF: COC[C-](O)C(=O)CF | 1.920
COC(O)C(=O)[CH]O: COC(O)C(=O)[CH-]O | 2.018
COC(=O)[C](O)C(C)=O: COC(=O)[C-](O)C(C)=O | 2.178
COCC(O)C(=O)[CH]F: COCC(O)C(=O)[CH-]F | 2.211
[CH2]C(=O)C(O)OC: [CH2-]C(=O)C(O)OC | 2.428
[CH2]C(=O)C(O)C(=O)OC: [CH2-]C(=O)C(O)C(=O)OC | 2.549
COC(O)C(=O)C[O]: COC(O)C(=O)C[O-] | 2.565
COCC([O])C(=O)CF: COCC([O-])C(=O)CF | 2.724
COC(=O)C([O])C(C)=O: COC(=O)C([O-])C(C)=O | 2.735